# Bond lengths and angles (calculated, gas phase, atoms numbered as in the SMILES, hydrogens last)

## O=C(N[C@H]1CC[C@H]2CCN[C@H]2C1)c1c[nH]cn1

{"bond": "O1=C2", "length_angstrom": 1.227}
{"bond": "C2-N3", "length_angstrom": 1.345}
{"bond": "N3-C4", "length_angstrom": 1.451}
{"bond": "C4-C5", "length_angstrom": 1.530}
{"bond": "C5-C6", "length_angstrom": 1.523}
{"bond": "C6-C7", "length_angstrom": 1.529}
{"bond": "C7-C8", "length_angstrom": 1.528}
{"bond": "C8-C9", "length_angstrom": 1.538}
{"bond": "C9-N10", "length_angstrom": 1.477}
{"bond": "N10-C11", "length_angstrom": 1.472}
{"bond": "C11-C12", "length_angstrom": 1.523}
{"bond": "C2-C13", "length_angstrom": 1.480}
{"bond": "C13:C14", "length_angstrom": 1.367}
{"bond": "C14:N15", "length_angstrom": 1.370}
{"bond": "N15:C16", "length_angstrom": 1.362}
{"bond": "C16:N17", "length_angstrom": 1.309}
{"bond": "C12-C4", "length_angstrom": 1.525}
{"bond": "N17:C13", "length_angstrom": 1.379}
{"bond": "C11-C7", "length_angstrom": 1.530}

{"angle": "O1-C2-N3", "value_degrees": 124.4}
{"angle": "O1-C2-C13", "value_degrees": 121.3}
{"angle": "N3-C2-C13", "value_degrees": 114.3}
{"angle": "C2-N3-C4", "value_degrees": 121.5}
{"angle": "N3-C4-C5", "value_degrees": 111.4}
{"angle": "N3-C4-C12", "value_degrees": 110.1}
{"angle": "C5-C4-C12", "value_degrees": 110.2}
{"angle": "C4-C5-C6", "value_degrees": 110.9}
{"angle": "C5-C6-C7", "value_degrees": 112.2}
{"angle": "C6-C7-C8", "value_degrees": 111.8}
{"angle": "C6-C7-C11", "value_degrees": 112.0}
{"angle": "C8-C7-C11", "value_degrees": 101.2}
{"angle": "C7-C8-C9", "value_degrees": 103.6}
{"angle": "C8-C9-N10", "value_degrees": 105.3}

## O=C(N[C@H]1CC[C@H]2CCN[C@@H]2C1)c1c[nH]cn1

{"bond": "O1=C2", "length_angstrom": 1.224}
{"bond": "C2-N3", "length_angstrom": 1.349}
{"bond": "N3-C4", "length_angstrom": 1.454}
{"bond": "C4-C5", "length_angstrom": 1.535}
{"bond": "C5-C6", "length_angstrom": 1.531}
{"bond": "C6-C7", "length_angstrom": 1.516}
{"bond": "C7-C8", "length_angstrom": 1.525}
{"bond": "C8-C9", "length_angstrom": 1.547}
{"bond": "C9-N10", "length_angstrom": 1.481}
{"bond": "N10-C11", "length_angstrom": 1.457}
{"bond": "C11-C12", "length_angstrom": 1.515}
{"bond": "C2-C13", "length_angstrom": 1.480}
{"bond": "C13:C14", "length_angstrom": 1.367}
{"bond": "C14:N15", "length_angstrom": 1.370}
{"bond": "N15:C16", "length_angstrom": 1.361}
{"bond": "C16:N17", "length_angstrom": 1.309}
{"bond": "C12-C4", "length_angstrom": 1.532}
{"bond": "N17:C13", "length_angstrom": 1.379}
{"bond": "C11-C7", "length_angstrom": 1.518}

{"angle": "O1-C2-N3", "value_degrees": 124.4}
{"angle": "O1-C2-C13", "value_degrees": 122.0}
{"angle": "N3-C2-C13", "value_degrees": 113.6}
{"angle": "C2-N3-C4", "value_degrees": 122.2}
{"angle": "N3-C4-C5", "value_degrees": 111.1}
{"angle": "N3-C4-C12", "value_degrees": 109.6}
{"angle": "C5-C4-C12", "value_degrees": 112.0}
{"angle": "C4-C5-C6", "value_degrees": 112.9}
{"angle": "C5-C6-C7", "value_degrees": 108.8}
{"angle": "C6-C7-C8", "value_degrees": 119.7}
{"angle": "C6-C7-C11", "value_degrees": 110.9}
{"angle": "C8-C7-C11", "value_degrees": 101.3}
{"angle": "C7-C8-C9", "value_degrees": 103.5}
{"angle": "C8-C9-N10", "value_degrees": 105.3}

## O=C(N[C@H]1CC[C@@H]2CCN[C@H]2C1)c1c[nH]cn1

{"bond": "O1=C2", "length_angstrom": 1.224}
{"bond": "C2-N3", "length_angstrom": 1.350}
{"bond": "N3-C4", "length_angstrom": 1.448}
{"bond": "C4-C5", "length_angstrom": 1.533}
{"bond": "C5-C6", "length_angstrom": 1.530}
{"bond": "C6-C7", "length_angstrom": 1.516}
{"bond": "C7-C8", "length_angstrom": 1.526}
{"bond": "C8-C9", "length_angstrom": 1.548}
{"bond": "C9-N10", "length_angstrom": 1.480}
{"bond": "N10-C11", "length_angstrom": 1.456}
{"bond": "C11-C12", "length_angstrom": 1.513}
{"bond": "C2-C13", "length_angstrom": 1.478}
{"bond": "C13:C14", "length_angstrom": 1.367}
{"bond": "C14:N15", "length_angstrom": 1.370}
{"bond": "N15:C16", "length_angstrom": 1.361}
{"bond": "C16:N17", "length_angstrom": 1.309}
{"bond": "C12-C4", "length_angstrom": 1.528}
{"bond": "N17:C13", "length_angstrom": 1.379}
{"bond": "C11-C7", "length_angstrom": 1.518}

{"angle": "O1-C2-N3", "value_degrees": 124.2}
{"angle": "O1-C2-C13", "value_degrees": 121.9}
{"angle": "N3-C2-C13", "value_degrees": 113.9}
{"angle": "C2-N3-C4", "value_degrees": 122.0}
{"angle": "N3-C4-C5", "value_degrees": 111.1}
{"angle": "N3-C4-C12", "value_degrees": 109.9}
{"angle": "C5-C4-C12", "value_degrees": 112.2}
{"angle": "C4-C5-C6", "value_degrees": 112.2}
{"angle": "C5-C6-C7", "value_degrees": 108.8}
{"angle": "C6-C7-C8", "value_degrees": 119.5}
{"angle": "C6-C7-C11", "value_degrees": 110.9}
{"angle": "C8-C7-C11", "value_degrees": 101.6}
{"angle": "C7-C8-C9", "value_degrees": 103.7}
{"angle": "C8-C9-N10", "value_degrees": 105.2}